Geometry (calculated, gas phase, Å, at the energy minimum)

**CN(C)CC(=O)CC1CC1, C8H15NO**

Rotational constants (GHz): 1.668, 0.975, 0.733

25
CN(C)CC(=O)CC1CC1 C8H15NO
C -0.54 -2.06 1.47
N -0.44 -1.35 0.21
C -1.06 -2.13 -0.85
C 0.94 -1.07 -0.10
C 1.11 -0.11 -1.27
O 1.96 -0.30 -2.11
C 0.23 1.12 -1.29
C 0.64 2.09 -0.21
C 0.10 1.91 1.19
C -0.38 3.05 0.33
H -0.02 -3.03 1.45
H -1.59 -2.25 1.70
H -0.12 -1.45 2.27
H -2.11 -2.30 -0.62
H -0.56 -3.10 -0.99
H -1.00 -1.58 -1.80
H 1.41 -0.60 0.77
H 1.52 -1.98 -0.34
H -0.81 0.82 -1.12
H 0.32 1.58 -2.28
H 1.65 2.46 -0.29
H -0.57 1.09 1.35
H 0.76 2.15 2.01
H -1.38 2.99 -0.07
H -0.05 4.05 0.58

**CN(C)CC(=O)C[C@H]1CO1, C7H13NO2**

Rotational constants (GHz): 2.164, 0.803, 0.683

23
CN(C)CC(=O)C[C@H]1CO1 C7H13NO2
C 1.39 -2.62 -0.38
N 0.75 -1.32 -0.28
C 1.14 -0.47 -1.40
C -0.69 -1.47 -0.25
C -1.42 -0.17 0.04
O -2.46 0.10 -0.51
C -0.83 0.75 1.09
C -1.08 2.19 0.77
C -0.12 3.22 1.16
O -0.19 2.76 -0.20
H 2.47 -2.49 -0.37
H 1.10 -3.24 0.47
H 1.11 -3.15 -1.30
H 0.82 -0.89 -2.36
H 2.23 -0.37 -1.40
H 0.71 0.52 -1.29
H -1.10 -1.87 -1.19
H -0.95 -2.17 0.55
H 0.24 0.56 1.19
H -1.30 0.49 2.04
H -2.12 2.47 0.63
H -0.46 4.24 1.31
H 0.78 2.93 1.69